Geometry, computed (gas phase, Å, at the energy minimum)

C=CC/C=C/Oc1ccccc1, C11H12O:

Rotational constants (GHz): 2.562, 0.385, 0.353

24
C=CC/C=C/Oc1ccccc1
C 1.43 2.40 -2.69
C 0.63 3.29 -2.10
C -0.54 2.95 -1.22
C -0.90 1.50 -1.21
C -0.84 0.75 -0.11
O -1.27 -0.55 -0.11
C -0.63 -1.42 0.73
C -1.34 -2.56 1.10
C -0.75 -3.50 1.93
C 0.55 -3.31 2.40
C 1.25 -2.18 2.02
C 0.67 -1.23 1.18
H 1.28 1.34 -2.57
H 2.25 2.72 -3.31
H 0.82 4.34 -2.24
H -1.40 3.53 -1.55
H -0.33 3.28 -0.20
H -1.23 1.03 -2.13
H -0.51 1.13 0.85
H -2.35 -2.68 0.73
H -1.31 -4.38 2.21
H 1.01 -4.05 3.04
H 2.27 -2.03 2.36
H 1.24 -0.36 0.86

N#C[C@@H]1C[C@@H]1O, C4H5NO:

Rotational constants (GHz): 6.569, 3.044, 2.387

11
N#C[C@@H]1C[C@@H]1O
N -2.14 0.44 -1.71
C -1.50 0.13 -0.79
C -0.69 -0.29 0.32
C 0.28 0.70 0.94
C 0.81 -0.40 0.10
O 1.33 -0.01 -1.12
H -1.16 -1.02 0.96
H 0.40 0.65 2.01
H 0.31 1.68 0.50
H 1.29 -1.24 0.58
H 1.07 -0.64 -1.79

O=P(O)(O)Oc1ccc(-c2ccccc2)cc1, C12H11O4P:

Rotational constants (GHz): 1.631, 0.163, 0.156

28
O=P(O)(O)Oc1ccc(-c2ccccc2)cc1
O 2.04 -4.31 -0.79
P 2.08 -3.50 -2.00
O 2.21 -4.31 -3.34
O 3.25 -2.45 -2.07
O 0.82 -2.61 -2.33
C 0.41 -1.59 -1.47
C 0.08 -1.86 -0.15
C -0.36 -0.82 0.65
C -0.48 0.48 0.16
C -0.95 1.58 1.03
C -1.79 2.57 0.52
C -2.23 3.61 1.34
C -1.83 3.67 2.67
C -0.99 2.69 3.18
C -0.56 1.65 2.37
C -0.14 0.72 -1.18
C 0.31 -0.31 -1.99
H 2.02 -5.24 -3.20
H 3.94 -2.66 -1.43
H 0.17 -2.87 0.23
H -0.64 -1.03 1.68
H -2.13 2.52 -0.50
H -2.89 4.37 0.94
H -2.17 4.48 3.30
H -0.67 2.73 4.21
H 0.12 0.90 2.76
H -0.20 1.72 -1.57
H 0.59 -0.14 -3.02

C=CC[C@@H](C=C)S/C=C/C(C)(C)C, C12H20S:

Rotational constants (GHz): 1.510, 0.281, 0.260

33
C=CC[C@@H](C=C)S/C=C/C(C)(C)C
C 1.86 -4.86 1.60
C 1.53 -3.60 1.88
C 2.31 -2.41 1.42
C 1.55 -1.48 0.47
C 1.15 -2.16 -0.80
C 1.44 -1.70 -2.01
S 0.08 -0.84 1.35
C -0.47 0.36 0.19
C -0.96 1.54 0.57
C -1.57 2.58 -0.34
C -1.51 2.17 -1.81
C -3.03 2.77 0.07
C -0.82 3.89 -0.14
H 1.27 -5.69 1.95
H 2.74 -5.10 1.01
H 0.64 -3.41 2.47
H 2.62 -1.82 2.29
H 3.22 -2.75 0.91
H 2.18 -0.62 0.24
H 0.58 -3.08 -0.69
H 2.01 -0.78 -2.14
H 1.14 -2.22 -2.91
H -0.44 0.04 -0.85
H -0.95 1.80 1.62
H -1.95 2.96 -2.43
H -0.48 2.03 -2.14
H -2.06 1.25 -1.99
H -3.11 3.06 1.12
H -3.60 1.85 -0.08
H -3.49 3.56 -0.53
H -0.83 4.20 0.90
H -1.28 4.69 -0.74
H 0.23 3.79 -0.45

O=S(=O)(NC1CCCCCC1)[C@@]12CCC[C@@H]1C2, C13H23NO2S:

Rotational constants (GHz): 0.968, 0.230, 0.211

40
O=S(=O)(NC1CCCCCC1)[C@@]12CCC[C@@H]1C2
O 1.49 2.38 -1.37
S 1.32 1.42 -0.33
O 1.53 1.79 1.04
N -0.17 0.79 -0.55
C -0.88 0.13 0.55
C -1.57 1.12 1.49
C -2.92 1.66 1.00
C -4.10 0.79 1.43
C -4.19 -0.57 0.76
C -2.93 -1.43 0.81
C -1.81 -0.90 -0.09
C 2.37 0.06 -0.65
C 2.40 -0.52 -2.05
C 3.75 -1.25 -2.12
C 4.68 -0.44 -1.20
C 3.78 0.10 -0.11
C 2.77 -0.83 0.50
H -0.72 1.42 -1.12
H -0.12 -0.39 1.13
H -0.87 1.94 1.67
H -1.72 0.64 2.46
H -2.92 1.79 -0.09
H -3.06 2.66 1.42
H -4.03 0.65 2.52
H -5.03 1.33 1.25
H -5.02 -1.12 1.22
H -4.46 -0.43 -0.29
H -2.58 -1.54 1.84
H -3.20 -2.44 0.47
H -1.19 -1.72 -0.45
H -2.27 -0.46 -0.98
H 2.36 0.30 -2.76
H 1.56 -1.18 -2.24
H 3.65 -2.27 -1.74
H 4.13 -1.31 -3.13
H 5.12 0.40 -1.74
H 5.50 -1.04 -0.80
H 4.09 0.94 0.49
H 2.41 -0.55 1.48
H 2.83 -1.89 0.30